Heats of reaction, computed (isolated molecules, 298.15 K, machine-learned potential, ±0.6 kcal/mol)

reaction: reaction enthalpy (kcal/mol); ΔG (kcal/mol); log10 K
COC(=O)C1CCN1 + ClCl (chlorine) → O=C(OCCl)C1CCN1 + Cl (hydrogen chloride): -26.6; -26.1; 19.1
COC(=O)C1CCN1 + O (water) → CO (methanol) + O=C(O)C1CCN1: 4.5; 3.7; -2.7
COC(=O)C1CCN1 + C (methane) → CC1CCN1 + COC=O (methyl formate): 8.3; 6.5; -4.8
COC(=O)C1CCN1 + ClCl (chlorine) → COC(=O)C1(Cl)CCN1 + Cl (hydrogen chloride): -31.4; -30.8; 22.6
COc1ccc(C2CCN2)cc1 + O[N+](=O)[O-] (nitric acid) → COc1ccc(C2CCN2)c([N+](=O)[O-])c1 + O (water): -31.7; -29.9; 21.9
COc1ccc(C2CCN2)cc1 + ClCl (chlorine) → COc1ccc(C2CC(Cl)N2)cc1 + Cl (hydrogen chloride): -37.2; -36.7; 26.9
COc1ccc(C2CCN2)cc1 + O[N+](=O)[O-] (nitric acid) → COc1ccc(C2CCN2)cc1[N+](=O)[O-] + O (water): -27.5; -26.2; 19.2
COc1ccc(C2CCN2)cc1 + ClCl (chlorine) → COc1ccc(C2CCN2)c(Cl)c1 + Cl (hydrogen chloride): -32.0; -31.4; 23.0
COc1ccc(C2CCN2)cc1 + ClCl (chlorine) → COc1ccc(C2(Cl)CCN2)cc1 + Cl (hydrogen chloride): -37.0; -36.1; 26.5
COc1ccc(C2CCN2)cc1 + ClCl (chlorine) → COc1ccc(C2CCN2)cc1Cl + Cl (hydrogen chloride): -29.9; -29.3; 21.5
CS(=O)(=O)C1CCN1 + ClCl (chlorine) → CS(=O)(=O)C1CC(Cl)N1 + Cl (hydrogen chloride): -33.1; -32.6; 23.9
CS(=O)(=O)C1CCN1 + ClCl (chlorine) → O=S(=O)(CCl)C1CCN1 + Cl (hydrogen chloride): -23.2; -22.6; 16.6
CSC1CCN1 + ClCl (chlorine) → ClCSC1CCN1 + Cl (hydrogen chloride): -27.1; -26.5; 19.4
CSC1CCN1 + OO (hydrogen peroxide) → CS(=O)C1CCN1 + O (water): -51.8; -50.5; 37.0
CSC1CCN1 + ClCl (chlorine) → CSC1CC(Cl)N1 + Cl (hydrogen chloride): -34.5; -34.0; 24.9